Molecules relaxed and distorted, computed positions (Å). Atoms in the order of the SMILES, hydrogens last

C[C@@H](C#N)c1ccc(Cl)cc1

Relaxed:
atom x y z
C1 -2.193 1.010 0.493
C2 -0.798 1.433 0.009
C3 -0.229 2.415 0.938
N4 0.199 3.178 1.695
C5 0.112 0.234 -0.162
C6 0.042 -0.501 -1.344
C7 0.807 -1.646 -1.517
C8 1.648 -2.058 -0.492
Cl9 2.604 -3.485 -0.697
C10 1.737 -1.338 0.691
C11 0.967 -0.192 0.850
H12 -2.117 0.515 1.459
H13 -2.625 0.312 -0.221
H14 -2.847 1.873 0.590
H15 -0.896 1.933 -0.956
H16 -0.613 -0.176 -2.141
H17 0.757 -2.215 -2.434
H18 2.403 -1.669 1.474
H19 1.046 0.377 1.767

725.9 kJ/mol higher:
atom x y z
C1 -2.032 0.845 0.331
C2 -0.768 1.425 -0.169
C3 -0.230 2.400 0.706
N4 -0.019 3.262 1.638
C5 0.133 0.198 -0.145
C6 0.121 -0.634 -1.334
C7 0.595 -1.800 -1.359
C8 1.668 -2.060 -0.379
Cl9 2.613 -3.329 -0.716
C10 1.802 -1.336 0.739
C11 0.827 -0.185 0.759
H12 -2.216 0.521 1.514
H13 -2.535 0.347 -0.226
H14 -2.851 1.801 0.343
H15 -1.041 1.978 -1.019
H16 -0.521 -0.163 -2.410
H17 0.745 -2.081 -2.493
H18 2.404 -1.855 1.584
H19 1.127 0.181 1.933

N#CCC(=S)B(O)O

15.6 kJ/mol higher:
atom x y z
N1 1.386 0.832 -2.347
C2 0.392 0.631 -1.802
C3 -0.863 0.366 -1.034
C4 -0.658 0.284 0.447
S5 -1.714 0.964 1.414
B6 0.588 -0.568 1.059
O7 0.544 -0.843 2.380
O8 1.731 -0.932 0.371
H9 -1.196 -0.652 -1.422
H10 -1.596 1.093 -1.318
H11 -0.240 -0.520 2.828
H12 1.761 -0.628 -0.516

Relaxed:
atom x y z
N1 1.373 0.824 -2.343
C2 0.367 0.628 -1.809
C3 -0.862 0.342 -1.069
C4 -0.643 0.264 0.432
S5 -1.740 0.946 1.417
B6 0.598 -0.544 1.071
O7 0.545 -0.887 2.374
O8 1.692 -0.919 0.373
H9 -1.236 -0.627 -1.411
H10 -1.615 1.091 -1.306
H11 -0.250 -0.538 2.791
H12 1.772 -0.579 -0.520

C=C(C)CCCBr

Relaxed:
atom x y z
C1 0.123 0.081 -2.041
C2 0.094 -0.599 -0.892
C3 -0.885 -1.711 -0.654
C4 1.040 -0.277 0.232
C5 0.340 0.321 1.455
C6 -0.402 1.606 1.164
Br7 0.813 3.041 0.641
H8 0.832 0.884 -2.196
H9 -0.556 -0.153 -2.850
H10 -0.365 -2.633 -0.389
H11 -1.492 -1.897 -1.538
H12 -1.557 -1.477 0.174
H13 1.554 -1.190 0.545
H14 1.800 0.420 -0.119
H15 1.070 0.493 2.246
H16 -0.392 -0.390 1.848
H17 -0.923 1.982 2.038
H18 -1.094 1.501 0.333

301.7 kJ/mol higher:
atom x y z
C1 0.124 0.052 -2.027
C2 0.210 -0.671 -0.823
C3 -0.898 -1.717 -0.603
C4 0.948 -0.256 0.189
C5 0.473 0.306 1.508
C6 -0.289 1.541 1.323
Br7 0.786 2.994 0.587
H8 0.807 0.851 -2.055
H9 -0.612 -0.001 -2.839
H10 -0.416 -2.708 -0.422
H11 -1.419 -1.877 -1.545
H12 -1.500 -1.563 0.147
H13 1.531 -1.193 0.616
H14 1.867 0.431 -0.190
H15 1.181 0.540 2.358
H16 -0.335 -0.265 1.789
H17 -0.901 1.824 2.028
H18 -1.024 1.357 0.279